Conformers (calculated, gas phase, atoms numbered as in the SMILES, hydrogens last, ±0.1 kcal/mol)

NCc1ncc(F)cn1:

conformer	shape	relative energy (kcal/mol)
1	H10-N1-C2-C3 -64°; N1-C2-C3-N4 -34°	0.00
2	H10-N1-C2-C3 60°; N1-C2-C3-N4 -88°	0.27
3	H10-N1-C2-C3 169°; N1-C2-C3-N4 149°	0.58

CC(=O)Oc1nc(F)sc1F:

conformer	shape	relative energy (kcal/mol)
1	C1-C2-O4-C5 176°; C2-O4-C5-N6 -86°	0.00
2	C1-C2-O4-C5 5°; C2-O4-C5-N6 71°	3.84

CC(=O)NCNC(=O)OCS:

conformer	shape	relative energy (kcal/mol)
1	C1-C2-N4-C5 -176°; C2-N4-C5-N6 71°; N4-C5-N6-C7 69°; C5-N6-C7-O8 11°; N6-C7-O9-C10 -177°	0.00
2	C1-C2-N4-C5 175°; C2-N4-C5-N6 -70°; N4-C5-N6-C7 -69°; C5-N6-C7-O8 -12°; N6-C7-O9-C10 177°	0.11
3	C1-C2-N4-C5 175°; C2-N4-C5-N6 -69°; N4-C5-N6-C7 -71°; C5-N6-C7-O8 -12°; N6-C7-O9-C10 172°	1.00
4	C1-C2-N4-C5 174°; C2-N4-C5-N6 -70°; N4-C5-N6-C7 -65°; C5-N6-C7-O8 162°; N6-C7-O9-C10 175°	1.37
5	C1-C2-N4-C5 171°; C2-N4-C5-N6 -69°; N4-C5-N6-C7 -63°; C5-N6-C7-O8 157°; N6-C7-O9-C10 170°	3.14

COC/C=C/C=C/c1ccncc1:

conformer	shape	relative energy (kcal/mol)
1	C1-O2-C3-C4 180°; O2-C3-C4-C5 0°; C4-C5-C6-C7 179°; C6-C7-C8-C9 -2°	0.00
2	C1-O2-C3-C4 70°; O2-C3-C4-C5 -122°; C4-C5-C6-C7 180°; C6-C7-C8-C9 -5°	0.21
3	C1-O2-C3-C4 -177°; O2-C3-C4-C5 -126°; C4-C5-C6-C7 180°; C6-C7-C8-C9 -4°	0.46
4	C1-O2-C3-C4 82°; O2-C3-C4-C5 9°; C4-C5-C6-C7 178°; C6-C7-C8-C9 -14°	0.76

COC/C=C\C=C/c1ccncc1:

conformer	shape	relative energy (kcal/mol)
1	C1-O2-C3-C4 73°; O2-C3-C4-C5 -121°; C4-C5-C6-C7 -171°; C6-C7-C8-C9 -144°	0.00
2	C1-O2-C3-C4 70°; O2-C3-C4-C5 -127°; C4-C5-C6-C7 172°; C6-C7-C8-C9 142°	0.25
3	C1-O2-C3-C4 -180°; O2-C3-C4-C5 -156°; C4-C5-C6-C7 174°; C6-C7-C8-C9 143°	0.39
4	C1-O2-C3-C4 67°; O2-C3-C4-C5 49°; C4-C5-C6-C7 -174°; C6-C7-C8-C9 -142°	0.81

C=CC[C@H]1CC[C@H](C(=O)OC)C1=O:

conformer	shape	relative energy (kcal/mol)
1	C1-C2-C3-C4 -118°; C2-C3-C4-C5 66°; C6-C7-C8-O9 -36°; C7-C8-O10-C11 175°	0.00
2	C1-C2-C3-C4 116°; C2-C3-C4-C5 -59°; C6-C7-C8-O9 -37°; C7-C8-O10-C11 176°	0.04
3	C1-C2-C3-C4 -100°; C2-C3-C4-C5 -53°; C6-C7-C8-O9 -33°; C7-C8-O10-C11 175°	0.53
4	C1-C2-C3-C4 -119°; C2-C3-C4-C5 168°; C6-C7-C8-O9 -35°; C7-C8-O10-C11 176°	0.93